## Calculated proton affinities (isolated molecules, 298.15 K, ±1.9 kJ/mol)

### Nc1ccnc(CO)n1

ion formed	atom	proton affinity (kJ/mol)
Nc1cc[nH+]c(CO)n1	N	971
Nc1ccnc(CO)[nH+]1	N	938
[NH3+]c1ccnc(CO)n1	N	820

### Nc1ccnc(F)n1

ion formed	atom	proton affinity (kJ/mol)
Nc1cc[nH+]c(F)n1	N	915
Nc1ccnc(F)[nH+]1	N	874
[NH3+]c1ccnc(F)n1	N	800

### Nc1nccc(Br)n1

ion formed	atom	proton affinity (kJ/mol)
Nc1nc(Br)cc[nH+]1	N	904
Nc1nccc(Br)[nH+]1	N	893
[NH3+]c1nccc(Br)n1	N	835

### Nc1nccc(Cl)n1

ion formed	atom	proton affinity (kJ/mol)
Nc1nc(Cl)cc[nH+]1	N	903
Nc1nccc(Cl)[nH+]1	N	890
[NH3+]c1nccc(Cl)n1	N	834